**Bond lengths and angles of NC(=O)N1C[C@H]2CC[C@](N)(Br)C[C@@H]2C[C@H]1Cl, calculated (isolated molecules, atoms numbered as in the SMILES, hydrogens last)**

bond	length (Å)
N1-C2	1.380
C2=O3	1.213
C2-N4	1.394
N4-C5	1.462
C5-C6	1.516
C6-C7	1.523
C7-C8	1.528
C8-C9	1.521
C9-N10	1.413
C9-Br11	2.043
C9-C12	1.520
C12-C13	1.527
C13-C14	1.519
C14-C15	1.517
C15-Cl16	1.863
C15-N4	1.410
C13-C6	1.526

angle	value (degrees)
N1-C2-O3	122.8
N1-C2-N4	115.3
O3-C2-N4	121.9
C2-N4-C5	116.4
C2-N4-C15	121.2
C5-N4-C15	118.2
N4-C5-C6	111.6
C5-C6-C7	111.1
C5-C6-C13	109.8
C7-C6-C13	110.8
C6-C7-C8	110.8
C7-C8-C9	110.6
C8-C9-N10	111.0
C8-C9-Br11	105.9